**Deprotonation enthalpies of O=CNCc1cnns1 (calculated, gas phase, 298.15 K, machine-learned potential, ±2 kJ/mol)**

ion formed,atom,deprotonation enthalpy (kJ/mol)
O=C[N-]Cc1cnns1,N,1428